**Effects of one substituent, computed (isolated molecules, 298.15 K, machine-learned potential, ±2 kJ/mol)**

**Bond dissociation enthalpy**

substituent: molecule | product | bond dissociation enthalpy (kJ/mol)
dimethylamino: CN(C)c1c[nH]c2cc(C3CC3)ccc12 | CN(C)c1[c][nH]c2cc(C3CC3)ccc12 + [H] | 457
amino: Nc1c[nH]c2cc(C3CC3)ccc12 | Nc1[c][nH]c2cc(C3CC3)ccc12 + [H] | 460
hydroxy: Oc1c[nH]c2cc(C3CC3)ccc12 | Oc1[c][nH]c2cc(C3CC3)ccc12 + [H] | 467
methoxy: COc1c[nH]c2cc(C3CC3)ccc12 | COc1[c][nH]c2cc(C3CC3)ccc12 + [H] | 475
acetamido: CC(=O)Nc1c[nH]c2cc(C3CC3)ccc12 | CC(=O)Nc1[c][nH]c2cc(C3CC3)ccc12 + [H] | 484
methylthio: CSc1c[nH]c2cc(C3CC3)ccc12 | CSc1[c][nH]c2cc(C3CC3)ccc12 + [H] | 492
mercapto: Sc1c[nH]c2cc(C3CC3)ccc12 | Sc1[c][nH]c2cc(C3CC3)ccc12 + [H] | 492
carbamoyl: NC(=O)c1c[nH]c2cc(C3CC3)ccc12 | NC(=O)c1[c][nH]c2cc(C3CC3)ccc12 + [H] | 495
acetyl: CC(=O)c1c[nH]c2cc(C3CC3)ccc12 | CC(=O)c1[c][nH]c2cc(C3CC3)ccc12 + [H] | 497
isopropyl: CC(C)c1c[nH]c2cc(C3CC3)ccc12 | CC(C)c1[c][nH]c2cc(C3CC3)ccc12 + [H] | 498
ethyl: CCc1c[nH]c2cc(C3CC3)ccc12 | CCc1[c][nH]c2cc(C3CC3)ccc12 + [H] | 498
phenyl: c1ccc(-c2c[nH]c3cc(C4CC4)ccc23)cc1 | [c]1[nH]c2cc(C3CC3)ccc2c1-c1ccccc1 + [H] | 498
cyclopropyl: c1cc2c(C3CC3)c[nH]c2cc1C1CC1 | [c]1[nH]c2cc(C3CC3)ccc2c1C1CC1 + [H] | 498
aminomethyl: NCc1c[nH]c2cc(C3CC3)ccc12 | NCc1[c][nH]c2cc(C3CC3)ccc12 + [H] | 498
vinyl: C=Cc1c[nH]c2cc(C3CC3)ccc12 | C=Cc1[c][nH]c2cc(C3CC3)ccc12 + [H] | 498
H: c1cc2ccc(C3CC3)cc2[nH]1 | [c]1cc2ccc(C3CC3)cc2[nH]1 + [H] | 498
hydroxymethyl: OCc1c[nH]c2cc(C3CC3)ccc12 | OCc1[c][nH]c2cc(C3CC3)ccc12 + [H] | 499
formyl: O=Cc1c[nH]c2cc(C3CC3)ccc12 | O=Cc1[c][nH]c2cc(C3CC3)ccc12 + [H] | 500
ethynyl: C#Cc1c[nH]c2cc(C3CC3)ccc12 | C#Cc1[c][nH]c2cc(C3CC3)ccc12 + [H] | 502
acetoxy: CC(=O)Oc1c[nH]c2cc(C3CC3)ccc12 | CC(=O)Oc1[c][nH]c2cc(C3CC3)ccc12 + [H] | 502
methoxycarbonyl: COC(=O)c1c[nH]c2cc(C3CC3)ccc12 | COC(=O)c1[c][nH]c2cc(C3CC3)ccc12 + [H] | 503
carboxy: O=C(O)c1c[nH]c2cc(C3CC3)ccc12 | O=C(O)c1[c][nH]c2cc(C3CC3)ccc12 + [H] | 503
cyano: N#Cc1c[nH]c2cc(C3CC3)ccc12 | N#Cc1[c][nH]c2cc(C3CC3)ccc12 + [H] | 505
fluoro: Fc1c[nH]c2cc(C3CC3)ccc12 | Fc1[c][nH]c2cc(C3CC3)ccc12 + [H] | 505
trifluoromethyl: FC(F)(F)c1c[nH]c2cc(C3CC3)ccc12 | FC(F)(F)c1[c][nH]c2cc(C3CC3)ccc12 + [H] | 505
bromo: Brc1c[nH]c2cc(C3CC3)ccc12 | Brc1[c][nH]c2cc(C3CC3)ccc12 + [H] | 505
chloro: Clc1c[nH]c2cc(C3CC3)ccc12 | Clc1[c][nH]c2cc(C3CC3)ccc12 + [H] | 506
methylsulfonyl: CS(=O)(=O)c1c[nH]c2cc(C3CC3)ccc12 | CS(=O)(=O)c1[c][nH]c2cc(C3CC3)ccc12 + [H] | 508
nitro: O=[N+]([O-])c1c[nH]c2cc(C3CC3)ccc12 | O=[N+]([O-])c1[c][nH]c2cc(C3CC3)ccc12 + [H] | 510

H: O=Cc1ccccc1 (benzaldehyde) | O=Cc1[c]cccc1 + [H] | 474
aminomethyl: NCc1cccc(C=O)c1 | NCc1cc[c]c(C=O)c1 + [H] | 475
methyl: Cc1cccc(C=O)c1 | Cc1cc[c]c(C=O)c1 + [H] | 475
acetyl: CC(=O)c1cccc(C=O)c1 | CC(=O)c1cc[c]c(C=O)c1 + [H] | 475
formyl: O=Cc1cccc(C=O)c1 | O=Cc1[c]ccc(C=O)c1 + [H] | 475
ethyl: CCc1cccc(C=O)c1 | CCc1cc[c]c(C=O)c1 + [H] | 475
hydroxymethyl: O=Cc1cccc(CO)c1 | O=Cc1[c]ccc(CO)c1 + [H] | 475
isopropyl: CC(C)c1cccc(C=O)c1 | CC(C)c1cc[c]c(C=O)c1 + [H] | 475
benzyl: O=Cc1cccc(Cc2ccccc2)c1 | O=Cc1[c]ccc(Cc2ccccc2)c1 + [H] | 475
carbamoyl: NC(=O)c1cccc(C=O)c1 | NC(=O)c1cc[c]c(C=O)c1 + [H] | 475
tert-butyl: CC(C)(C)c1cccc(C=O)c1 | CC(C)(C)c1cc[c]c(C=O)c1 + [H] | 476
phenyl: O=Cc1cccc(-c2ccccc2)c1 | O=Cc1[c]ccc(-c2ccccc2)c1 + [H] | 476
vinyl: C=Cc1cccc(C=O)c1 | C=Cc1cc[c]c(C=O)c1 + [H] | 476
methoxycarbonyl: COC(=O)c1cccc(C=O)c1 | COC(=O)c1cc[c]c(C=O)c1 + [H] | 476
cyclopropyl: O=Cc1cccc(C2CC2)c1 | O=Cc1[c]ccc(C2CC2)c1 + [H] | 476
carboxy: O=Cc1cccc(C(=O)O)c1 | O=Cc1[c]ccc(C(=O)O)c1 + [H] | 476
ethynyl: C#Cc1cccc(C=O)c1 | C#Cc1cc[c]c(C=O)c1 + [H] | 477
trifluoromethyl: O=Cc1cccc(C(F)(F)F)c1 | O=Cc1[c]ccc(C(F)(F)F)c1 + [H] | 477
cyano: N#Cc1cccc(C=O)c1 | N#Cc1cc[c]c(C=O)c1 + [H] | 477
bromo: O=Cc1cccc(Br)c1 | O=Cc1[c]ccc(Br)c1 + [H] | 477
acetoxy: CC(=O)Oc1cccc(C=O)c1 | CC(=O)Oc1cc[c]c(C=O)c1 + [H] | 477
methylthio: CSc1cccc(C=O)c1 | CSc1cc[c]c(C=O)c1 + [H] | 477
mercapto: O=Cc1cccc(S)c1 | O=Cc1[c]ccc(S)c1 + [H] | 477
acetamido: CC(=O)Nc1cccc(C=O)c1 | CC(=O)Nc1cc[c]c(C=O)c1 + [H] | 478
methylsulfonyl: CS(=O)(=O)c1cccc(C=O)c1 | CS(=O)(=O)c1cc[c]c(C=O)c1 + [H] | 478
fluoro: O=Cc1cccc(F)c1 | O=Cc1[c]ccc(F)c1 + [H] | 479
methoxy: COc1cccc(C=O)c1 | COc1cc[c]c(C=O)c1 + [H] | 479
amino: Nc1cccc(C=O)c1 | Nc1cc[c]c(C=O)c1 + [H] | 479
hydroxy: O=Cc1cccc(O)c1 | O=Cc1[c]ccc(O)c1 + [H] | 479
dimethylamino: CN(C)c1cccc(C=O)c1 | CN(C)c1cc[c]c(C=O)c1 + [H] | 479
nitro: O=Cc1cccc([N+](=O)[O-])c1 | O=Cc1[c]ccc([N+](=O)[O-])c1 + [H] | 479
chloro: O=Cc1cccc(Cl)c1 | O=Cc1[c]ccc(Cl)c1 + [H] | 484

**Hydration of the carbonyl group with O**

substituent: molecule | product | reaction enthalpy (kJ/mol)
nitro: NCC(=O)C[N+](=O)[O-] | NCC(O)(O)C[N+](=O)[O-] | -52
methoxycarbonyl: COC(=O)CC(=O)CN | COC(=O)CC(O)(O)CN | -50
carboxy: NCC(=O)CC(=O)O | NCC(O)(O)CC(=O)O | -49
methylsulfonyl: CS(=O)(=O)CC(=O)CN | CS(=O)(=O)CC(O)(O)CN | -48
chloro: NCC(=O)CCl | NCC(O)(O)CCl | -48
mercapto: NCC(=O)CS | NCC(O)(O)CS | -47
cyano: N#CCC(=O)CN | N#CCC(O)(O)CN | -47
bromo: NCC(=O)CBr | NCC(O)(O)CBr | -45
dimethylamino: CN(C)CC(=O)CN | CN(C)CC(O)(O)CN | -45
acetoxy: CC(=O)OCC(=O)CN | CC(=O)OCC(O)(O)CN | -44
fluoro: NCC(=O)CF | NCC(O)(O)CF | -43
carbamoyl: NCC(=O)CC(N)=O | NCC(O)(O)CC(N)=O | -43
acetamido: CC(=O)NCC(=O)CN | CC(=O)NCC(O)(O)CN | -42
vinyl: C=CCC(=O)CN | C=CCC(O)(O)CN | -42
methylthio: CSCC(=O)CN | CSCC(O)(O)CN | -41
amino: NCC(=O)CN | NCC(O)(O)CN | -41
ethynyl: C#CCC(=O)CN | C#CCC(O)(O)CN | -41
methoxy: COCC(=O)CN | COCC(O)(O)CN | -41
cyclopropyl: NCC(=O)CC1CC1 | NCC(O)(O)CC1CC1 | -41
trifluoromethyl: NCC(=O)CC(F)(F)F | NCC(O)(O)CC(F)(F)F | -41
phenyl: NCC(=O)Cc1ccccc1 | NCC(O)(O)Cc1ccccc1 | -40
hydroxy: NCC(=O)CO | NCC(O)(O)CO | -40
propynyl: CC#CCC(=O)CN | CC#CCC(O)(O)CN | -39
aminomethyl: NCCC(=O)CN | NCCC(O)(O)CN | -36
H: CC(=O)CN | CC(O)(O)CN | -36
hydroxymethyl: NCC(=O)CCO | NCC(O)(O)CCO | -34
methyl: CCC(=O)CN | CCC(O)(O)CN | -34
ethyl: CCCC(=O)CN | CCCC(O)(O)CN | -34
benzyl: NCC(=O)CCc1ccccc1 | NCC(O)(O)CCc1ccccc1 | -29
isopropyl: CC(C)CC(=O)CN | CC(C)CC(O)(O)CN | -28
tert-butyl: CC(C)(C)CC(=O)CN | CC(C)(C)CC(O)(O)CN | -21